Computed bond dissociation enthalpies (isolated molecules, 298.15 K, ±2 kJ/mol)

CC(=O)Oc1cccc(NCC=O)c1:

bond: radicals formed | bond dissociation enthalpy (kJ/mol)
- C-H: CC(=O)Oc1[c]c(NCC=O)ccc1 + hydrogen atom, [H] | 481
- C-H: CC(=O)Oc1[c]ccc(NCC=O)c1 + hydrogen atom, [H] | 480
- C-H: CC(=O)Oc1cc[c]c(NCC=O)c1 + hydrogen atom, [H] | 474
- C-H: CC(=O)Oc1c[c]cc(NCC=O)c1 + hydrogen atom, [H] | 470
- C-N: CC(=O)Oc1c[c]ccc1 + [NH]CC=O | 425
- C-O: CC([O])=O + O=CCNc1c[c]ccc1 | 417
- C-H: [CH2]C(=O)Oc1cccc(NCC=O)c1 + hydrogen atom, [H] | 410
- C-C: methyl radical, [CH3] + O=[C]Oc1cccc(NCC=O)c1 | 389
- C-H: CC(=O)Oc1cccc(NC[C]=O)c1 + hydrogen atom, [H] | 381
- N-H: CC(=O)Oc1cccc([N]CC=O)c1 + hydrogen atom, [H] | 378
- C-C: [CH2]Nc1cccc(OC(C)=O)c1 + formyl radical, [CH]=O | 314
- C-H: CC(=O)Oc1cccc(N[CH]C=O)c1 + hydrogen atom, [H] | 312
- C-O: acetyl radical, C[C]=O + [O]c1cccc(NCC=O)c1 | 311
- C-N: CC(=O)Oc1cccc([NH])c1 + [CH2]C=O | 280

CSc1cscc1C(C)C:

- C-H: CSc1[c]scc1C(C)C + hydrogen atom, [H] | 495
- C-H: CSc1cs[c]c1C(C)C + hydrogen atom, [H] | 488
- C-C: CSc1[c]csc1 + isopropyl radical, C[CH]C | 437
- C-H: [CH2]C(C)c1cscc1SC + hydrogen atom, [H] | 425
- C-H: [CH2]Sc1cscc1C(C)C + hydrogen atom, [H] | 395
- C-H: CSc1cscc1[C](C)C + hydrogen atom, [H] | 372
- C-S: C[S] + CC(C)c1[c]csc1 | 369
- C-C: C[CH]c1cscc1SC + methyl radical, [CH3] | 318
- C-S: methyl radical, [CH3] + CC(C)c1cscc1[S] | 267